Computed isomers (gas phase, 298.15 K)

C4H9BO3 (±0.18 kcal/mol)

isomer: enthalpy above the lowest of these (kcal/mol)
COC/C=C/B(O)O: 1.4
COC/C=C\B(O)O: 0.0

C14H21N3O5S (±0.3 kcal/mol)

CS[C@@](O)(c1conn1)[C@@H]1C[C@@H](O)[C@H]2C[C@@]2(C(C)C)[C@@H]1[N+](=O)[O-]: 2.0
CS[C@@](O)(c1conn1)[C@H]1C[C@@H](O)[C@@H]2C[C@]2(C(C)C)[C@@H]1[N+](=O)[O-]: 0.0

C10H17NO3 (±0.2 kcal/mol)

O=C(O)[C@@H]1C[C@H]2CC[C@@H](NO)CC[C@@H]21: 1.9
O=C(O)[C@@H]1C[C@@H]2CC[C@@H](NO)CC[C@H]21: 1.2
O=C(O)[C@@H]1C[C@@H]2CC[C@H](NO)CC[C@@H]21: 1.0
O=C(O)[C@@H]1C[C@@H]2CC[C@@H](NO)CC[C@@H]21: 0.0

C14H24N2OS (±0.3 kcal/mol)

O=C(NC1CCCC1)[C@@]12CSCC[C@@H]1CCCN2: 3.1
O=C(NC1CCCC1)[C@@]12CSCC[C@H]1CCCN2: 0.0

C17H19ClN3OP (±0.3 kcal/mol)

C#C[C@@H](C)OC[P@](C)c1ccc(N(C)c2ncncc2Cl)cc1: 0.5
C#C[C@@H](C)OC[P@@](C)c1ccc(N(C)c2ncncc2Cl)cc1: 0.0

C11H14F2N6O3 (±0.9 kcal/mol)

CNc1ccc([C@@](N)(NO)Oc2nnno2)c(CC(F)F)c1: 45.5
COC(F)(F)c1nncnc1O[C@@H](CO)NCc1ncc[nH]1: 0.0

C13H12FN3O (±0.8 kcal/mol)

C#Cc1nc(F)n(CCOCc2ccccc2)n1: 80.4
COc1cn(C#N)nc1CCc1ccccc1F: 61.8
O=C(c1ccc2c(c1)CCCC2)n1ncc(F)n1: 36.8
NCc1cc(NC(=O)c2ccccc2F)ccn1: 9.9
Nc1ccc(NC(=O)Nc2ccc(F)cc2)cc1: 0.0

C6H12NPS (±0.19 kcal/mol)

CS/N=C\C=C/P(C)C: 2.5
CS/N=C/C=C\P(C)C: 1.1
CS/N=C\C=C\P(C)C: 0.7
CS/N=C/C=C/P(C)C: 0.0